Bond lengths and angles of Oc1nnc(F)c2c1O[C@@H]([C@@H](O)CC1NCCCCN1)C2, computed (isolated molecules, atoms numbered as in the SMILES, hydrogens last):

bond,length (Å)
O1-C2,1.343
C2:N3,1.314
N3:N4,1.344
N4:C5,1.304
C5-F6,1.332
C5:C7,1.391
C7:C8,1.365
C8-O9,1.344
O9-C10,1.468
C10-C11,1.515
C11-O12,1.421
C11-C13,1.512
C13-C14,1.525
C14-N15,1.461
N15-C16,1.460
C16-C17,1.524
C17-C18,1.527
C18-C19,1.533
C19-N20,1.461
C10-C21,1.545
C8:C2,1.403
N20-C14,1.451
C21-C7,1.498

angle,value (degrees)
O1-C2-N3,118.8
O1-C2-C8,119.9
N3-C2-C8,121.2
C2-N3-N4,121.1
N3-N4-C5,118.4
N4-C5-F6,116.3
N4-C5-C7,124.7
F6-C5-C7,119.0
C5-C7-C8,116.0
C5-C7-C21,135.3
C8-C7-C21,108.6
C7-C8-O9,114.9
C7-C8-C2,118.5
O9-C8-C2,126.7